Calculated positions (Å), relaxed molecules. Atoms in no particular order

atom x y z
H1 -2.241 2.185 0.245
C2 -2.285 -1.187 0.047
H3 0.411 -1.462 1.363
H4 4.133 -2.792 0.807
C5 -1.205 2.142 -0.101
C6 -0.674 0.728 0.130
H7 -0.616 2.830 0.505
H8 -1.133 3.518 -1.617
H9 -2.879 -1.905 -0.500
O10 2.251 -3.218 1.925
H11 -1.744 2.088 -2.079
N12 -1.033 2.519 -1.503
O13 3.560 -2.072 0.516
H14 0.905 1.300 -1.092
C15 1.573 -0.283 0.008
H16 -1.447 -0.307 -1.662
H17 -2.339 -1.219 1.127
C18 2.383 -2.281 1.169
C19 -1.511 -0.304 -0.579
N20 0.704 0.703 -0.307
C21 1.355 -1.304 0.869
H22 -0.705 0.527 1.204
H23 2.538 -0.203 -0.475

Bonds of each atom but hydrogen, with their lengths:
C2: H9 1.081, H17 1.082, C19 1.331
C5: H1 1.093, C6 1.528, H7 1.090, N12 1.462
C6: C5 1.528, C19 1.506, N20 1.446, H22 1.093
O10: C18 1.211
N12: C5 1.462, H8 1.010, H11 1.011
O13: H4 0.965, C18 1.362
C15: N20 1.352, C21 1.353, H23 1.082
C18: O10 1.211, O13 1.362, C21 1.450
C19: C2 1.331, C6 1.506, H16 1.085
N20: C6 1.446, H14 1.006, C15 1.352
C21: H3 1.077, C15 1.353, C18 1.450

Double bonds: C2=C19, O10=C18, C15=C21

SMILES: C=C[C@H](CN)N/C=C/C(=O)O

Atoms in the order of the SMILES: C2, C19, C6, C5, N12, N20, C15, C21, C18, O10, O13


atom x y z
H1 0.654 -2.353 -0.830
O2 -0.627 2.555 0.878
C3 1.571 -0.537 -1.773
N4 -0.045 -0.723 0.071
C5 0.694 -1.273 -0.810
C6 -1.577 0.511 1.759
Cl7 -2.579 1.512 2.807
H8 -2.219 -0.115 1.149
C9 -0.694 1.367 0.878
H10 2.361 -0.010 -1.244
H11 0.994 0.190 -2.337
H12 -0.964 -0.141 2.373
O13 0.107 0.682 -0.005
Cl14 2.324 -1.666 -2.917

Bonds of each atom but hydrogen, with their lengths:
O2: C9 1.190
C3: C5 1.496, H10 1.087, H11 1.086, Cl14 1.775
N4: C5 1.275, O13 1.415
C5: H1 1.081, C3 1.496, N4 1.275
C6: Cl7 1.762, H8 1.084, C9 1.513, H12 1.085
Cl7: C6 1.762
C9: O2 1.190, C6 1.513, O13 1.375
O13: N4 1.415, C9 1.375
Cl14: C3 1.775

Double bonds: O2=C9, N4=C5

SMILES: O=C(CCl)O/N=C\CCl

Atoms in the order of the SMILES: O2, C9, C6, Cl7, O13, N4, C5, C3, Cl14


atom x y z
C1 0.136 0.156 -1.116
H2 -1.298 0.735 -2.572
N3 1.784 -0.451 0.565
C4 -0.508 -0.082 1.329
O5 0.881 -0.341 -1.931
H6 2.410 0.019 1.200
C7 -1.224 0.675 -1.491
S8 -1.045 -1.797 1.115
H9 -1.979 -0.015 -1.116
H10 -1.410 1.652 -1.046
H11 2.260 -0.597 -0.318
C12 0.581 0.322 0.334
H13 0.741 1.404 0.456
H14 0.203 -2.279 1.039
H15 -0.133 0.062 2.340
H16 -1.397 0.537 1.213

Bonds of each atom but hydrogen, with their lengths:
C1: O5 1.211, C7 1.503, C12 1.526
N3: H6 1.008, H11 1.014, C12 1.448
C4: S8 1.810, C12 1.529, H15 1.088, H16 1.089
O5: C1 1.211
C7: C1 1.503, H2 1.085, H9 1.089, H10 1.090
S8: C4 1.810, H14 1.340
C12: C1 1.526, N3 1.448, C4 1.529, H13 1.101

Double bond: C1=O5

SMILES: CC(=O)[C@H](N)CS

Atoms in the order of the SMILES: C7, C1, O5, C12, N3, C4, S8


atom x y z
C1 0.620 -0.301 -3.172
H2 -1.878 1.531 -5.248
C3 -0.344 0.413 -4.011
H4 1.794 1.521 2.766
C5 -0.561 2.604 3.591
C6 0.060 -0.908 1.151
C7 0.862 -1.656 -1.060
H8 0.261 3.308 3.486
H9 -2.435 0.974 2.474
C10 -1.226 -0.479 1.465
H11 -0.625 2.322 4.643
C12 -1.426 0.657 2.244
H13 -1.486 3.114 3.329
H14 -2.080 -1.034 1.099
H15 1.010 -2.795 0.720
H16 1.982 -1.615 -3.394
H17 2.151 -0.486 1.384
H18 -0.711 -0.276 -1.459
O19 2.041 -1.794 -1.323
C20 1.144 -0.172 1.629
C21 -1.166 1.007 -4.662
O22 1.315 -1.235 -3.976
C23 -0.098 -0.990 -2.014
C24 0.941 0.961 2.407
H25 -0.647 -2.634 0.102
C26 0.295 -2.110 0.268
H27 1.321 0.431 -2.756
C28 -0.346 1.393 2.728
H29 -0.773 -1.752 -2.412

Bonds of each atom but hydrogen, with their lengths:
C1: C3 1.464, O22 1.415, C23 1.527, H27 1.096
C3: C1 1.464, C21 1.205
C5: H8 1.087, H11 1.091, H13 1.088, C28 1.503
C6: C10 1.392, C20 1.395, C26 1.510
C7: O19 1.216, C23 1.508, C26 1.514
C10: C6 1.392, C12 1.392, H14 1.082
C12: H9 1.082, C10 1.392, C28 1.394
O19: C7 1.216
C20: C6 1.395, H17 1.083, C24 1.389
C21: H2 1.061, C3 1.205
O22: C1 1.415, H16 0.963
C23: C1 1.527, C7 1.508, H18 1.093, H29 1.093
C24: H4 1.082, C20 1.389, C28 1.395
C26: C6 1.510, C7 1.514, H15 1.088, H25 1.091
C28: C5 1.503, C12 1.394, C24 1.395

Double bond: C7=O19
Triple bond: C3#C21
Aromatic bonds: C6:C10, C6:C20, C10:C12, C12:C28, C20:C24, C24:C28

SMILES: C#C[C@H](O)CC(=O)Cc1ccc(C)cc1

Atoms in the order of the SMILES: C21, C3, C1, O22, C23, C7, O19, C26, C6, C20, C24, C28, C5, C12, C10


atom x y z
H1 -0.560 0.037 -1.226
H2 1.611 -2.910 -1.948
C3 1.530 -2.178 -1.183
C4 1.331 -0.339 0.738
H5 -0.751 -0.694 1.182
H6 1.980 0.505 0.503
Br7 0.232 2.349 -0.933
C8 -2.147 1.102 -0.268
C9 -0.113 0.142 0.890
C10 1.464 -1.353 -0.307
H11 -0.176 0.886 1.683
C12 -0.692 0.713 -0.382
O13 -2.800 0.918 0.727
H14 1.671 -0.752 1.687
H15 -2.578 1.574 -1.165

Bonds of each atom but hydrogen, with their lengths:
C3: H2 1.062, C10 1.205
C4: H6 1.090, C9 1.530, C10 1.462, H14 1.089
Br7: C12 1.958
C8: C12 1.510, O13 1.204, H15 1.101
C9: C4 1.530, H5 1.091, H11 1.089, C12 1.510
C10: C3 1.205, C4 1.462
C12: H1 1.089, Br7 1.958, C8 1.510, C9 1.510
O13: C8 1.204

Double bond: C8=O13
Triple bond: C3#C10

SMILES: C#CCC[C@H](Br)C=O

Atoms in the order of the SMILES: C3, C10, C4, C9, C12, Br7, C8, O13


atom x y z
C1 -0.468 0.077 0.277
O2 0.371 -0.961 3.084
O3 0.135 -2.805 1.321
O4 0.818 -0.382 0.746
H5 0.683 1.310 -2.736
H6 -1.013 0.495 1.124
H7 1.456 0.121 -1.684
H8 -0.089 -0.251 -2.454
H9 0.349 1.922 -0.354
H10 -2.133 2.126 -0.370
O11 2.407 -1.794 1.939
H12 -2.231 0.900 -1.637
H13 -1.476 2.455 -1.974
H14 -1.021 -0.778 -0.118
C15 0.499 0.541 -1.986
H16 -0.017 -1.625 3.660
H17 2.727 -2.555 1.448
P18 0.856 -1.604 1.723
C19 -1.602 1.685 -1.214
C20 -0.249 1.122 -0.795

Bonds of each atom but hydrogen, with their lengths:
C1: O4 1.444, H6 1.090, H14 1.092, C20 1.513
O2: H16 0.961, P18 1.581
O3: P18 1.457
O4: C1 1.444, P18 1.565
O11: H17 0.961, P18 1.577
C15: H5 1.090, H7 1.088, H8 1.092, C20 1.522
P18: O2 1.581, O3 1.457, O4 1.565, O11 1.577
C19: H10 1.090, H12 1.091, H13 1.089, C20 1.524
C20: C1 1.513, H9 1.092, C15 1.522, C19 1.524

Double bond: O3=P18

SMILES: CC(C)COP(=O)(O)O

Atoms in the order of the SMILES: C19, C20, C15, C1, O4, P18, O3, O2, O11